A distorted molecule: calculated forces (eV/Å, ±0.009) and positions (Å); atoms in the order of the SMILES, hydrogens last

N[C@H]1C[C@H]1/C=C/[N+](=O)[O-]:

Energy above the relaxed shape: 1.607 eV

N1: force (0.477, 1.267, 0.383); at (0.303, -2.271, 0.175)
C2: force (-2.912, -1.818, 0.254); at (0.743, -1.348, -0.865)
C3: force (-4.829, -2.540, 0.715); at (-0.353, -0.761, -1.735)
C4: force (5.149, 3.062, -1.963); at (0.304, 0.077, -0.787)
C5: force (-1.186, -4.602, -0.928); at (-0.274, 0.664, 0.397)
C6: force (2.571, 7.029, 1.057); at (-0.033, 1.837, 0.775)
N7: force (-1.170, -5.244, -2.508); at (-0.656, 2.406, 2.044)
O8: force (0.486, 2.876, 1.387); at (-0.370, 3.498, 2.346)
O9: force (0.802, 1.725, 0.346); at (-1.461, 1.600, 2.567)
H10: force (0.464, 0.413, 0.002); at (0.073, -3.213, -0.129)
H11: force (-0.543, -0.800, -0.068); at (1.041, -2.227, 0.879)
H12: force (1.509, 0.374, -0.563); at (1.566, -1.686, -1.416)
H13: force (0.657, 0.600, -0.918); at (-0.296, -0.753, -2.787)
H14: force (2.768, 0.250, -0.321); at (-1.493, -1.019, -1.460)
H15: force (-2.203, -0.976, 1.782); at (1.170, 0.714, -1.361)
H16: force (-0.185, 0.157, 0.035); at (-0.893, -0.001, 0.985)
H17: force (-1.854, -1.772, 1.308); at (0.699, 2.613, 0.250)